Calculated positions (bohr) and forces (hartree/bohr, ±0.00018), one bond to hydrogen stretched or pressed. Atoms in the order of the SMILES, hydrogens last

molecule	bond	relaxed length (bohr)	length (bohr)	force on H, away from its neighbour (hartree/bohr)	energy above the relaxed shape (hartree)
CC#C[C@H](CC)C(=O)O	C1–H11	2.056	2.261	-0.0514	0.0058

CC#C[C@H](CC)C(=O)O

Positions:
C1 4.241 -0.589 4.542
C2 2.640 -0.217 2.327
C3 1.328 0.094 0.490
C4 -0.315 0.395 -1.718
C5 -3.106 0.018 -1.070
C6 -4.048 1.968 0.816
C7 0.520 -1.463 -3.740
O8 -0.554 -3.386 -4.285
O9 2.658 -0.696 -4.890
H10 3.108 -0.637 6.257
H11 5.372 -2.541 4.387
H12 5.609 0.936 4.718
H13 -0.026 2.290 -2.489
H14 -3.352 -1.889 -0.335
H15 -4.190 0.128 -2.819
H16 -6.033 1.658 1.255
H17 -2.977 1.870 2.571
H18 -3.858 3.877 0.064
H19 3.083 -1.997 -6.096

Forces:
C1 0.0222 -0.0394 -0.0045
C2 0.0017 -0.0016 0.0012
C3 0.0002 -0.0001 0.0001
C4 -0.0002 0.0004 -0.0005
C5 -0.0005 0.0001 0.0002
C6 0.0002 0.0000 -0.0001
C7 0.0004 -0.0001 -0.0002
O8 -0.0001 0.0000 -0.0001
O9 -0.0002 0.0000 0.0001
H10 0.0007 -0.0019 0.0001
H11 -0.0256 0.0444 0.0037
H12 0.0011 -0.0015 -0.0004
H13 -0.0001 -0.0002 0.0001
H14 0.0000 0.0000 -0.0001
H15 0.0001 -0.0001 0.0002
H16 -0.0002 -0.0001 0.0000
H17 -0.0001 0.0000 0.0001
H18 0.0001 0.0002 0.0000
H19 0.0000 0.0001 0.0001